Calculated positions (bohr), relaxed molecules. Atoms in the order of the SMILES, hydrogens last

# FC(F)(F)C=C=CCCl

13
FC(F)(F)C=C=CCCl
F -1.370 -6.196 -0.949
C -2.066 -3.885 -0.192
F -3.946 -4.197 1.475
F -3.013 -2.681 -2.188
C 0.104 -2.511 0.981
C 0.957 -0.381 0.076
C 1.787 1.759 -0.827
C 0.769 4.254 0.010
Cl 3.225 6.121 1.392
H 0.933 -3.403 2.623
H 3.269 1.756 -2.239
H -0.703 4.033 1.418
H 0.052 5.332 -1.582

# C=C(C)c1ccc(C2CC2)cc1

26
C=C(C)c1ccc(C2CC2)cc1
C 4.165 4.534 3.898
C 2.802 4.377 1.771
C 2.417 6.658 0.123
C 1.591 1.983 0.979
C -0.620 1.983 -0.467
C -1.802 -0.257 -1.153
C -0.805 -2.593 -0.444
C -2.031 -5.017 -1.129
C -3.450 -5.294 -3.586
C -4.875 -5.236 -1.143
C 1.432 -2.599 0.954
C 2.609 -0.362 1.647
H 5.061 6.288 4.437
H 4.386 2.941 5.154
H 3.561 8.230 0.790
H 2.921 6.252 -1.834
H 0.446 7.264 0.133
H -1.455 3.754 -1.050
H -3.523 -0.167 -2.255
H -1.016 -6.674 -0.499
H -3.294 -7.073 -4.570
H -3.539 -3.649 -4.787
H -5.696 -6.974 -0.460
H -5.921 -3.545 -0.688
H 2.271 -4.386 1.490
H 4.366 -0.436 2.687

# O=C(O)C[C@H]1C(=O)NC(=O)[C@@H]1OC(F)(F)F

22
O=C(O)C[C@H]1C(=O)NC(=O)[C@@H]1OC(F)(F)F
O 4.035 -1.375 -0.603
C 2.658 -2.559 -1.978
O 3.489 -3.901 -3.956
C -0.166 -2.708 -1.702
C -1.080 -1.307 0.624
C 0.095 -2.339 3.039
O 0.490 -4.520 3.536
N 0.563 -0.306 4.613
C 0.112 2.026 3.528
O 0.265 4.043 4.550
C -0.572 1.527 0.763
O -2.739 2.991 0.116
C -2.525 4.351 -2.014
F -4.685 5.515 -2.414
F -0.684 6.059 -1.900
F -2.023 2.881 -4.024
H 5.304 -3.714 -4.001
H -0.684 -4.698 -1.579
H -1.035 -1.957 -3.413
H -3.118 -1.580 0.816
H 1.248 -0.505 6.377
H 1.051 2.077 -0.374